Enthalpies of isomers, computed (isolated molecules, 298.15 K, machine-learned potential, ±0.3 kcal/mol)

C11H15N3O5S

isomer: ΔH relative to the lowest isomer listed (kcal/mol)
COCC(=O)N[C@@H]1C[C@H]1Oc1cnnc(S(C)(=O)=O)c1: 0.3
COCC(=O)N[C@@H]1C[C@@H]1Oc1cnnc(S(C)(=O)=O)c1: 0.0

C8H7N

C#CCC(=C)/C=C\C#N: 1.3
C#CCC(=C)/C=C/C#N: 0.0

C5H9NO2

COC(=O)[C@@H]1C[C@H]1N: 11.5
C=CCNC(=O)CO: 6.2
C/C=N/COC(C)=O: 1.2
C/N=C(\O)CC(C)=O: 0.0